# Calculated electron affinities of radicals (isolated molecules, 298.15 K, from a machine-learned potential, ±0.5 kcal/mol)

radical: anion; electron affinity (kcal/mol)
COC(=O)[CH]C(C)C1CC1: COC(=O)[CH-]C(C)C1CC1; 37.5
COC(=O)[CH]C(C)N(C)C: COC(=O)[CH-]C(C)N(C)C; 40.6
COC(=O)C[C](C)C=O: COC(=O)C[C-](C)C=O; 45.0
COC(=O)[CH]C(C)C=O: COC(=O)[CH-]C(C)C=O; 50.0